Computed enthalpies of isomers (isolated molecules, 298.15 K):

C18H25NO (±0.3 kcal/mol)

isomer: enthalpy above the lowest of these (kcal/mol)
C=Cc1cc(CO[C@@H]2C[C@@H]3NCCC[C@@]32C)ccc1C: 0.0
C=Cc1cc(CO[C@@H]2C[C@H]3NCCC[C@]32C)ccc1C: 0.4
C=Cc1cc(CO[C@@H]2C[C@@H]3NCCC[C@]32C)ccc1C: 11.3
C=Cc1cc(CO[C@@H]2C[C@H]3NCCC[C@@]32C)ccc1C: 12.3

C8H16O3SSi (±0.2 kcal/mol)

C[S@@](=O)/C=C/C(=O)OC[Si](C)(C)C: 0.0
C[S@@](=O)/C=C\C(=O)OC[Si](C)(C)C: 2.0

C7H10ClF (±0.4 kcal/mol)

C=C[C@@H](F)C[C@H](Cl)C=C: 0.0
CC#CCC[C@@H](Cl)CF: 8.5

C7H11BrO (±0.19 kcal/mol)

O=C[C@H]1CC[C@H](Br)CC1: 0.0
O=C[C@H]1CC[C@@H](Br)CC1: 0.2

C6H5N (±0.3 kcal/mol)

C#C/C=C\CC#N: 0.0
N#C[C@@H]1[C@H]2C=C[C@@H]12: 15.2
C=C[C@@H]1C=C1C#N: 20.6

C8H7N3O4 (±0.2 kcal/mol)

O=[N+]([O-])C/N=C/c1ccc([N+](=O)[O-])cc1: 0.0
O=[N+]([O-])C/N=C\c1ccc([N+](=O)[O-])cc1: 5.4